## Geometry (calculated, isolated molecules, Å, at the energy minimum)

19
C5H8O3S3
S -1.37 0.10 0.49
S 0.23 -1.14 -1.71
O 1.46 -2.30 0.34
H -0.77 2.09 -1.23
O -2.45 -0.14 -0.43
C 1.13 -2.36 -0.82
H -1.15 -2.20 0.94
H 0.66 2.77 0.66
H -0.26 -1.17 2.12
C 0.20 1.60 -1.14
H 0.66 1.53 -2.13
C 1.16 2.21 -0.11
S 1.63 0.54 0.50
O -1.40 1.29 1.30
C -1.17 -1.29 1.54
H 2.00 2.77 -0.53
H 1.36 -3.22 -1.47
H -2.05 -1.28 2.18
C 0.15 0.19 -0.50

Structure: CS(=O)(=O)[C@@]1(SC=O)CCS1

26
C8H13F3O2
C 1.32 -0.55 0.01
H -1.40 -1.02 -2.05
C -0.88 -0.99 -1.09
F -2.29 2.47 3.06
H 1.58 1.25 -2.04
O 0.75 0.36 0.98
H 0.03 0.92 -2.83
F -2.69 0.72 1.86
H 2.34 -0.20 -0.14
H 2.31 -1.15 -2.42
O -0.16 -1.34 2.15
H 1.29 -2.48 -1.87
C -0.56 0.92 2.84
H 0.78 -1.47 -3.22
C 1.28 -1.46 -2.26
C 0.55 -0.51 -1.30
F -1.42 2.28 1.10
H -1.43 -0.32 -0.44
H 0.06 1.60 -1.20
H -0.91 -1.99 -0.65
H 1.33 -1.55 0.44
C 0.56 0.90 -1.87
C -1.75 1.60 2.20
H 0.19 1.69 3.03
C 0.02 -0.17 1.96
H -0.89 0.47 3.77

Structure: CC(C)(C)COC(=O)CC(F)(F)F

22
C10H8ClFO2
C 2.00 -1.85 -1.28
O -0.93 1.74 -0.12
C 0.99 -0.53 -3.04
H 1.47 -1.31 0.72
H -0.32 1.05 -2.38
C 0.33 0.23 -2.09
C -0.11 0.50 1.73
H -0.25 -0.57 1.90
C -1.10 1.28 2.55
C 1.81 -1.56 -2.61
F 2.45 -2.29 -3.53
H 2.65 -2.66 -0.99
H -3.14 1.30 3.18
Cl -3.03 -0.47 1.62
H 0.88 -0.34 -4.10
C 1.33 -1.09 -0.33
H 0.90 0.77 2.06
C 0.49 -0.04 -0.73
O -0.75 2.03 3.43
H -2.85 1.87 1.51
C -0.25 0.81 0.25
C -2.58 1.13 2.26

Structure: O=C(CCl)CC(=O)c1ccc(F)cc1

21
C5H11NO3S
H -1.78 -1.59 2.58
C -0.76 1.24 -0.60
H -2.97 -1.45 1.27
O 1.34 -0.91 -1.55
S 1.89 0.20 -0.83
H -0.84 -0.89 -0.83
C 0.68 1.49 -0.83
H -0.17 0.66 -2.46
H -1.30 2.07 -0.15
H -2.41 -0.09 -0.58
N -0.26 1.54 -1.95
C -1.90 -1.49 1.51
O 3.13 0.78 -1.26
H 2.41 0.61 1.41
C -1.35 -0.10 -0.28
O -1.25 -0.30 1.12
H 2.77 -1.06 0.90
H -1.47 -2.36 1.00
C 2.04 -0.25 0.86
H 1.07 -0.56 1.23
H 1.12 2.44 -0.55

Structure: COC[C@@H]1N[C@@H]1S(C)(=O)=O

21
C5H11NO3S
S 0.06 -2.17 -1.27
H -0.82 0.67 2.00
H -0.07 3.57 1.51
C 1.52 -1.33 -1.79
H 0.18 -1.51 1.05
H 1.28 -0.30 -2.03
C -0.81 1.11 1.00
H 1.66 3.21 1.34
O -0.97 -1.94 -2.25
C 0.69 2.79 1.60
C -1.03 0.05 -0.02
N -1.85 -1.09 0.39
O 0.43 1.72 0.72
H -1.13 0.38 -1.05
H 1.88 -1.86 -2.67
C -0.42 -1.28 0.18
O 0.42 -3.50 -0.90
H 2.26 -1.38 -0.99
H -1.62 1.85 0.96
H 0.71 2.45 2.64
H -2.35 -1.45 -0.42

Structure: COC[C@@H]1N[C@H]1S(C)(=O)=O